## Torsional profiles, computed (gas phase, the rest relaxed at each angle, atoms numbered as in the SMILES, hydrogens last, machine-learned potential, ±0.4 kJ/mol)

### O=C1N[C@@H](S)[C@@H]1C(F)(F)F

| C4-C6-C7-F8 angle (degrees) | energy (kJ/mol) |
| --- | --- |
| 0 | 14 |
| 30 | 10 |
| 60 | 0 |
| 90 | 4 |
| 120 | 14 |
| 150 | 10 |
| 180 | 0 |
| 210 | 4 |
| 240 | 14 |
| 270 | 10 |
| 300 | 0 |
| 330 | 4 |

### CC[C@@H](C)OC

| C2-C3-O5-C6 angle (degrees) | energy (kJ/mol) |
| --- | --- |
| 0 | 30 |
| 30 | 22 |
| 60 | 11 |
| 90 | 9 |
| 120 | 5 |
| 150 | 1 |
| 180 | 1 |
| 210 | 13 |
| 240 | 21 |
| 270 | 11 |
| 300 | 7 |
| 330 | 16 |

### N#CCc1ccc(C#N)cc1

| C2-C3-C4-C5 angle (degrees) | energy (kJ/mol) |
| --- | --- |
| 0 | 0 |
| 30 | 1 |
| 60 | 2 |
| 90 | 3 |
| 120 | 3 |
| 150 | 1 |
| 180 | 0 |
| 210 | 1 |
| 240 | 3 |
| 270 | 3 |
| 300 | 2 |
| 330 | 1 |